## Isomers (computed, gas phase, 298.15 K, machine-learned potential, ±0.3 kcal/mol)

### C15H21N5O3

isomer	ΔH relative to the lowest isomer listed (kcal/mol)
COC(=O)n1cc(/C=C/[C@]2(C(=O)NC3CC3)CCCNC2)nn1	0.0
COC(=O)n1cc(/C=C\[C@]2(C(=O)NC3CC3)CCCNC2)nn1	2.5

### C12H20N2OSi

isomer	ΔH relative to the lowest isomer listed (kcal/mol)
CO/C(Cc1ccncc1)=N\C[Si](C)(C)C	4.4
CO/C(Cc1ccncc1)=N/C[Si](C)(C)C	0.0

### C9H12O3S

isomer	ΔH relative to the lowest isomer listed (kcal/mol)
C=C[C@H](OC(C)=O)S/C=C/[C@H]1CO1	0.3
C=C[C@H](OC(C)=O)S/C=C/[C@@H]1CO1	0.2
C=C[C@H](OC(C)=O)S/C=C\[C@H]1CO1	0.4
C=C[C@H](OC(C)=O)S/C=C\[C@@H]1CO1	0.0

### C18H27N3

isomer	ΔH relative to the lowest isomer listed (kcal/mol)
CNc1cccc(/C=N\[C@H]2CNC[C@H]3CCCCC[C@@H]32)c1	7.9
CNc1cccc(/C=N/[C@H]2CNC[C@@H]3CCCCC[C@H]32)c1	0.0
CNc1cccc(/C=N\[C@H]2CNC[C@H]3CCCCC[C@H]32)c1	6.8
CNc1cccc(/C=N/[C@H]2CNC[C@@H]3CCCCC[C@@H]32)c1	1.5

### C15H7FN4O4

isomer	ΔH relative to the lowest isomer listed (kcal/mol)
O=C(O)c1cnc(/N=C/c2ccc3nocc3c2)c2onc(F)c12	0.0
O=C(O)c1cnc(/N=C\c2ccc3nocc3c2)c2onc(F)c12	6.2

### C8H8ClN

isomer	ΔH relative to the lowest isomer listed (kcal/mol)
Clc1ccc(C2CC2)nc1	4.5
Clc1ncccc1C1CC1	4.2
Clc1ccncc1C1CC1	5.8
Clc1ccnc(C2CC2)c1	1.7
Clc1cnccc1C1CC1	5.9
Clc1cc(C2CC2)ccn1	2.7
Clc1ccc(C2CC2)cn1	3.9
Clc1cccc(C2CC2)n1	0.0